**Tautomeric equilibria (calculated, gas phase, 298.15 K, ±0.6 kcal/mol)**

| tautomer A | tautomer B | ΔH (A to B) (kcal/mol) | ΔG (A to B) (kcal/mol) |
| --- | --- | --- | --- |
| COC(=O)C1CCC(=O)C(CN)C1 | COC(O)=C1CCC(=O)C(CN)C1 | 27.9 | 27.5 |
| COC(=O)C1CCC(=O)C(CN)C1 | COC(=O)C1CCC(O)=C(CN)C1 | 5.9 | 6.0 |
| COC(=O)C1CCC(=O)C(CN)C1 | COC(O)=C1CCC(O)=C(CN)C1 | 33.8 | 33.6 |
| COC(=O)C1CCC(=O)C(CN)C1 | COC(=O)C1CC=C(O)C(CN)C1 | 7.2 | 8.2 |